# Computed bond lengths and angles (isolated molecules, atoms numbered as in the SMILES, hydrogens last)

## CCC=C=CCl

{"bond": "C1-C2", "length_angstrom": 1.518}
{"bond": "C2-C3", "length_angstrom": 1.505}
{"bond": "C3=C4", "length_angstrom": 1.308}
{"bond": "C4=C5", "length_angstrom": 1.303}
{"bond": "C5-Cl6", "length_angstrom": 1.739}

{"angle": "C1-C2-C3", "value_degrees": 113.8}
{"angle": "C2-C3-C4", "value_degrees": 124.4}
{"angle": "C3-C4-C5", "value_degrees": 179.1}
{"angle": "C4-C5-Cl6", "value_degrees": 122.4}

## CCC=C=CSC

{"bond": "C1-C2", "length_angstrom": 1.519}
{"bond": "C2-C3", "length_angstrom": 1.507}
{"bond": "C3=C4", "length_angstrom": 1.310}
{"bond": "C4=C5", "length_angstrom": 1.309}
{"bond": "C5-S6", "length_angstrom": 1.758}
{"bond": "S6-C7", "length_angstrom": 1.794}

{"angle": "C1-C2-C3", "value_degrees": 113.9}
{"angle": "C2-C3-C4", "value_degrees": 124.6}
{"angle": "C3-C4-C5", "value_degrees": 178.5}
{"angle": "C4-C5-S6", "value_degrees": 125.9}
{"angle": "C5-S6-C7", "value_degrees": 100.2}

## CCC=C=C[N+](=O)[O-]

{"bond": "C1-C2", "length_angstrom": 1.518}
{"bond": "C2-C3", "length_angstrom": 1.504}
{"bond": "C3=C4", "length_angstrom": 1.304}
{"bond": "C4=C5", "length_angstrom": 1.306}
{"bond": "C5-N6", "length_angstrom": 1.463}
{"bond": "N6=O7", "length_angstrom": 1.220}
{"bond": "N6-O8", "length_angstrom": 1.224}

{"angle": "C1-C2-C3", "value_degrees": 113.9}
{"angle": "C2-C3-C4", "value_degrees": 124.3}
{"angle": "C3-C4-C5", "value_degrees": 179.1}
{"angle": "C4-C5-N6", "value_degrees": 120.2}
{"angle": "C5-N6-O7", "value_degrees": 118.9}
{"angle": "C5-N6-O8", "value_degrees": 115.6}
{"angle": "O7-N6-O8", "value_degrees": 125.5}

## CCC=C=C[SiH3]

{"bond": "C1-C2", "length_angstrom": 1.519}
{"bond": "C2-C3", "length_angstrom": 1.507}
{"bond": "C3=C4", "length_angstrom": 1.309}
{"bond": "C4=C5", "length_angstrom": 1.311}
{"bond": "C5-Si6", "length_angstrom": 1.855}

{"angle": "C1-C2-C3", "value_degrees": 113.9}
{"angle": "C2-C3-C4", "value_degrees": 124.5}
{"angle": "C3-C4-C5", "value_degrees": 177.5}
{"angle": "C4-C5-Si6", "value_degrees": 120.9}